## Bonds broken and formed, calculated (gas phase, 298.15 K, bond dissociation enthalpies in kJ/mol, ±2 kJ/mol)

C=CCCSSC + chlorine (ClCl) -> hydrogen chloride (Cl) + C=CCC(Cl)SSC: ΔH -122.6 kJ/mol
  broken: H-C in C=CCCSSC 395.6, Cl-Cl in chlorine (ClCl) 242.0
  formed: H-Cl in hydrogen chloride (Cl) 431.1, C-Cl in C=CCC(Cl)SSC 329.1

CC#CCSSCCc1ccccc1 + hydrogen chloride (Cl) -> CC#CCSSCCc1cccc(Cl)c1 + hydrogen ([H][H]): ΔH 58.0 kJ/mol
  broken: C-H in CC#CCSSCCc1ccccc1 470.3, Cl-H in hydrogen chloride (Cl) 431.1
  formed: C-Cl in CC#CCSSCCc1cccc(Cl)c1 408.0, H-H in hydrogen ([H][H]) 435.4

CC#CCSSCS(C)(=O)=O + chlorine (ClCl) -> hydrogen chloride (Cl) + CC#CCSSC(Cl)S(C)(=O)=O: ΔH -98.8 kJ/mol
  broken: H-C in CC#CCSSCS(C)(=O)=O 394.9, Cl-Cl in chlorine (ClCl) 242.0
  formed: H-Cl in hydrogen chloride (Cl) 431.1, C-Cl in CC#CCSSC(Cl)S(C)(=O)=O 304.6